# Computed conformers (gas phase, atoms numbered as in the SMILES, hydrogens last, from a machine-learned potential, ±0.4 kJ/mol)

## C#Cc1cccc(/C=C\OC)c1

conformer: shape, relative energy (kJ/mol)
1: C6-C7-C8-C9 -1°; C8-C9-O10-C11 -179°, 0.00
2: C6-C7-C8-C9 -180°; C8-C9-O10-C11 178°, 0.07
3: C6-C7-C8-C9 136°; C8-C9-O10-C11 -26°, 16.69

## C#Cc1cccc(/C=C\P(C)C)c1

1: C6-C7-C8-C9 29°; C8-C9-P10-C11 60°, 0.00
2: C6-C7-C8-C9 32°; C8-C9-P10-C11 160°, 0.04
3: C6-C7-C8-C9 -154°; C8-C9-P10-C11 60°, 0.23

## C#Cc1cccc(/C=C/c2ccc(C#N)cc2)c1

1: C6-C7-C8-C9 165°; C8-C9-C10-C11 169°, 0.00
2: C6-C7-C8-C9 10°; C8-C9-C10-C11 13°, 0.08

## C#Cc1cccc(/C=C\c2ccc(C#N)cc2)c1

1: C6-C7-C8-C9 141°; C8-C9-C10-C11 142°, 0.00
2: C6-C7-C8-C9 -41°; C8-C9-C10-C11 143°, 0.29

## C#Cc1cccc(/C=C/c2ccc(F)cc2)c1

1: C6-C7-C8-C9 168°; C8-C9-C10-C11 167°, 0.00
2: C6-C7-C8-C9 11°; C8-C9-C10-C11 11°, 0.06

## C(=C/C1CCC1)/c1cccc(-c2ccncc2)c1

1: C1-C2-C3-C4 144°; C2-C1-C7-C8 -140°; C10-C11-C12-C13 145°, 0.00
2: C1-C2-C3-C4 111°; C2-C1-C7-C8 142°; C10-C11-C12-C13 143°, 0.64
3: C1-C2-C3-C4 -145°; C2-C1-C7-C8 -39°; C10-C11-C12-C13 142°, 1.98
4: C1-C2-C3-C4 -157°; C2-C1-C7-C8 146°; C10-C11-C12-C13 142°, 5.18
5: C1-C2-C3-C4 61°; C2-C1-C7-C8 18°; C10-C11-C12-C13 142°, 10.67